One bond to hydrogen stretched or pressed, calculated positions (nm) and forces (kJ/mol/nm, ±9). Atoms in the order of the SMILES, hydrogens last

| molecule | bond | relaxed length (nm) | length (nm) | force on H, away from its neighbour (kJ/mol/nm) | energy above the relaxed shape (kJ/mol) |
| --- | --- | --- | --- | --- | --- |
| CC(=O)O[C@@H](C)c1ccc(Cl)cc1 | C13–H24 | 0.1082 | 0.0951 | 6456 | 37.0 |

CC(=O)O[C@@H](C)c1ccc(Cl)cc1

Positions:
C1 0.1887 -0.2520 -0.1650
C2 0.1019 -0.1297 -0.1651
O3 0.1268 -0.0263 -0.2213
O4 -0.0098 -0.1501 -0.0923
C5 -0.0971 -0.0355 -0.0793
C6 -0.2333 -0.0909 -0.0430
C7 -0.0422 0.0596 0.0238
C8 -0.0210 0.0171 0.1550
C9 0.0279 0.1046 0.2510
C10 0.0552 0.2360 0.2148
Cl11 0.1153 0.3459 0.3344
C12 0.0359 0.2803 0.0848
C13 -0.0123 0.1910 -0.0103
H14 0.1300 -0.3397 -0.1914
H15 0.2704 -0.2381 -0.2350
H16 0.2283 -0.2674 -0.0648
H17 -0.1006 0.0150 -0.1756
H18 -0.2681 -0.1588 -0.1204
H19 -0.3044 -0.0091 -0.0327
H20 -0.2289 -0.1449 0.0515
H21 -0.0417 -0.0855 0.1825
H22 0.0446 0.0723 0.3526
H23 0.0594 0.3822 0.0585
H24 -0.0236 0.2197 -0.1003

Forces:
C1 0 -7 -23
C2 -5 -32 22
O3 13 31 -18
O4 -5 -1 -4
C5 -6 12 31
C6 35 18 11
C7 26 -21 129
C8 -13 -41 -15
C9 0 24 -29
C10 6 34 -12
Cl11 5 2 1
C12 -1 -108 108
C13 739 -1889 5913
H14 11 14 4
H15 -12 -6 12
H16 1 2 3
H17 -3 4 -21
H18 -14 -17 -21
H19 -2 -2 2
H20 -5 3 -6
H21 -1 7 4
H22 4 -9 22
H23 2 26 -9
H24 -770 1958 -6104